**Computed heats of reaction (isolated molecules, 298.15 K, ±0.7 kcal/mol)**

reaction: type, heat of reaction (kcal/mol)
- C#CC(O)C(=O)OCS(C)(=O)=O -> C#CC(=O)C(=O)OCS(C)(=O)=O + [H][H] (hydrogen): loss of hydrogen from the alcohol, 22.9
- C#CC(O)C(=O)OCS(C)(=O)=O + ClCl (chlorine) -> C#CC(O)C(=O)OCS(=O)(=O)CCl + Cl (hydrogen chloride): chlorination of a saturated carbon, -22.2
- COCCC(CCO)C(=O)O -> COCCC(CC=O)C(=O)O + [H][H] (hydrogen): loss of hydrogen from the alcohol, 16.1
- COCCC(CCO)C(=O)O + CO (methanol) -> COCCC(CCO)C(=O)OC + O (water): esterification with methanol, -6.1
- CC(C)c1cc(C2CC2)oc1S(C)(=O)=O + ClCl (chlorine) -> CC(C)c1cc(C2CC2)oc1S(=O)(=O)CCl + Cl (hydrogen chloride): chlorination of a saturated carbon, -24.8
- CC(C)c1cc(C2CC2)oc1S(C)(=O)=O + C (methane) -> CC (ethane) + CCc1cc(C2CC2)oc1S(C)(=O)=O: exchange of groups with methane, 3.9
- O=NOCC1CCC1 + ClCl (chlorine) -> O=NOCC1CCC1Cl + Cl (hydrogen chloride): chlorination of a saturated carbon, -31.7
- O=NOCC1CCC1 + [H][H] (hydrogen) -> CCC(C)CON=O: opening of the four-membered ring with hydrogen, -35.2